Calculated reaction thermochemistry (gas phase, 298.15 K, machine-learned potential, ±0.6 kcal/mol):

{"reaction": "CC=COOC + Br (hydrogen bromide) → COOCC(C)Br", "reaction_enthalpy_kcal_per_mol": -17.0}
{"reaction": "CC=COOC + C (methane) → C=COOC + CC (ethane)", "reaction_enthalpy_kcal_per_mol": 3.6}
{"reaction": "CC=COOC + [H][H] (hydrogen) → CC=CO + CO (methanol)", "reaction_enthalpy_kcal_per_mol": -69.9}
{"reaction": "CC=COOC + ClCl (chlorine) → COOC=CCCl + Cl (hydrogen chloride)", "reaction_enthalpy_kcal_per_mol": -28.3}
{"reaction": "CC=COOC + O (water) → CCC(O)OOC", "reaction_enthalpy_kcal_per_mol": -17.5}
{"reaction": "CC=COOC + BrBr (bromine) → COOC(Br)C(C)Br", "reaction_enthalpy_kcal_per_mol": -29.7}
{"reaction": "CC=COOC + Br (hydrogen bromide) → CCC(Br)OOC", "reaction_enthalpy_kcal_per_mol": -18.9}
{"reaction": "CC=COOC + Cl (hydrogen chloride) → COOCC(C)Cl", "reaction_enthalpy_kcal_per_mol": -15.0}
{"reaction": "O=CCC=NO + CN (methylamine) → CN=CCC=NO + O (water)", "reaction_enthalpy_kcal_per_mol": -4.7}
{"reaction": "O=CCC=NO + [H][H] (hydrogen) → O=CCCNO", "reaction_enthalpy_kcal_per_mol": -15.6}
{"reaction": "O=CCC=NO + C#N (hydrogen cyanide) → N#CC(O)CC=NO", "reaction_enthalpy_kcal_per_mol": -14.3}
{"reaction": "O=CCC=NO + NO (hydroxylamine) → ON=CCC=NO + O (water)", "reaction_enthalpy_kcal_per_mol": -12.2}
{"reaction": "O=CCC=NO + [H][H] (hydrogen) → OCCC=NO", "reaction_enthalpy_kcal_per_mol": -18.9}
{"reaction": "O=CCC=NO + C (methane) → C=O (formaldehyde) + CCC=NO", "reaction_enthalpy_kcal_per_mol": 10.0}
{"reaction": "O=CCC=NO + CO (methanol) → COC(O)CC=NO", "reaction_enthalpy_kcal_per_mol": -13.0}
{"reaction": "O=CCC=NO + ClCl (chlorine) → O=CC(Cl)C=NO + Cl (hydrogen chloride)", "reaction_enthalpy_kcal_per_mol": -25.2}
{"reaction": "O=CC1CC(O)OC1=O + O (water) → O=C1OC(O)CC1C(O)O", "reaction_enthalpy_kcal_per_mol": -9.5}
{"reaction": "O=CC1CC(O)OC1=O → O=CC1C=COC1=O + O (water)", "reaction_enthalpy_kcal_per_mol": 19.2}
{"reaction": "O=CC1CC(O)OC1=O + ClCl (chlorine) → O=CC1(Cl)CC(O)OC1=O + Cl (hydrogen chloride)", "reaction_enthalpy_kcal_per_mol": -25.3}
{"reaction": "O=CC1CC(O)OC1=O + OO (hydrogen peroxide) → O=C(O)C1CC(O)OC1=O + O (water)", "reaction_enthalpy_kcal_per_mol": -87.9}
{"reaction": "O=CC1CC(O)OC1=O → O=CC1CC(=O)OC1=O + [H][H] (hydrogen)", "reaction_enthalpy_kcal_per_mol": 10.7}
{"reaction": "O=CC1CC(O)OC1=O + CN (methylamine) → CN=CC1CC(O)OC1=O + O (water)", "reaction_enthalpy_kcal_per_mol": -8.2}
{"reaction": "O=CC1CC(O)OC1=O + [H][H] (hydrogen) → O=C1OC(O)CC1CO", "reaction_enthalpy_kcal_per_mol": -20.0}
{"reaction": "O=CC1CC(O)OC1=O + C (methane) → C=O (formaldehyde) + CC1CC(O)OC1=O", "reaction_enthalpy_kcal_per_mol": 8.7}
{"reaction": "C1=CCC=CC1 + Br (hydrogen bromide) → BrC1CC=CCC1", "reaction_enthalpy_kcal_per_mol": -16.4}
{"reaction": "C1=CCC=CC1 + BrBr (bromine) → BrC1CC=CCC1Br", "reaction_enthalpy_kcal_per_mol": -28.9}
{"reaction": "C1=CCC=CC1 + [H][H] (hydrogen) → C1=CCCCC1 (cyclohexene)", "reaction_enthalpy_kcal_per_mol": -26.6}
{"reaction": "C1=CCC=CC1 + Cl (hydrogen chloride) → ClC1CC=CCC1", "reaction_enthalpy_kcal_per_mol": -14.6}
{"reaction": "C1=CCC=CC1 + O (water) → OC1CC=CCC1", "reaction_enthalpy_kcal_per_mol": -8.9}
{"reaction": "C1=CCC=CC1 + ClCl (chlorine) → ClC1C=CCC=C1 + Cl (hydrogen chloride)", "reaction_enthalpy_kcal_per_mol": -30.6}
{"reaction": "C#CCC(=O)C=CCO + BrBr (bromine) → C#CCC(=O)C(Br)C(Br)CO", "reaction_enthalpy_kcal_per_mol": -26.1}
{"reaction": "C#CCC(=O)C=CCO + Br (hydrogen bromide) → C#CCC(=O)CC(Br)CO", "reaction_enthalpy_kcal_per_mol": -17.5}
{"reaction": "C#CCC(=O)C=CCO + Cl (hydrogen chloride) → C#CCC(=O)CC(Cl)CO", "reaction_enthalpy_kcal_per_mol": -15.4}
{"reaction": "C#CCC(=O)C=CCO + ClCl (chlorine) → C#CC(Cl)C(=O)C=CCO + Cl (hydrogen chloride)", "reaction_enthalpy_kcal_per_mol": -23.5}
{"reaction": "C#CCC(=O)C=CCO + CN (methylamine) → C#CCC(C=CCO)=NC + O (water)", "reaction_enthalpy_kcal_per_mol": -1.0}
{"reaction": "C#CCC(=O)C=CCO + Cl (hydrogen chloride) → C#CCC(=O)C(Cl)CCO", "reaction_enthalpy_kcal_per_mol": -12.8}
{"reaction": "C#CCC(=O)C=CCO + O (water) → C#CCC(O)(O)C=CCO", "reaction_enthalpy_kcal_per_mol": -4.8}
{"reaction": "C#CCC(=O)C=CCO + C (methane) → C#CCC (ethylacetylene) + O=CC=CCO", "reaction_enthalpy_kcal_per_mol": 6.6}
{"reaction": "O=Cc1cc(F)cs1 + ClCl (chlorine) → O=Cc1cc(F)c(Cl)s1 + Cl (hydrogen chloride)", "reaction_enthalpy_kcal_per_mol": -23.7}
{"reaction": "O=Cc1cc(F)cs1 + NO (hydroxylamine) → ON=Cc1cc(F)cs1 + O (water)", "reaction_enthalpy_kcal_per_mol": -12.6}
{"reaction": "O=Cc1cc(F)cs1 + CO (methanol) → COC(O)c1cc(F)cs1", "reaction_enthalpy_kcal_per_mol": -8.0}
{"reaction": "O=Cc1cc(F)cs1 + O[N+](=O)[O-] (nitric acid) → O=Cc1cc(F)c([N+](=O)[O-])s1 + O (water)", "reaction_enthalpy_kcal_per_mol": -20.3}
{"reaction": "O=Cc1cc(F)cs1 + OO (hydrogen peroxide) → O=C(O)c1cc(F)cs1 + O (water)", "reaction_enthalpy_kcal_per_mol": -86.5}
{"reaction": "O=Cc1cc(F)cs1 + ClCl (chlorine) → O=Cc1scc(F)c1Cl + Cl (hydrogen chloride)", "reaction_enthalpy_kcal_per_mol": -25.3}
{"reaction": "O=Cc1cc(F)cs1 + O (water) → OC(O)c1cc(F)cs1", "reaction_enthalpy_kcal_per_mol": -3.2}
{"reaction": "O=Cc1cc(F)cs1 + C#N (hydrogen cyanide) → N#CC(O)c1cc(F)cs1", "reaction_enthalpy_kcal_per_mol": -6.0}
{"reaction": "O=C1CCC(S)CC1O + [H][H] (hydrogen) → OC1CCC(S)CC1O", "reaction_enthalpy_kcal_per_mol": -15.6}
{"reaction": "O=C1CCC(S)CC1O + NO (hydroxylamine) → ON=C1CCC(S)CC1O + O (water)", "reaction_enthalpy_kcal_per_mol": -9.9}
{"reaction": "O=C1CCC(S)CC1O → O=C1C=CC(S)CC1 + O (water)", "reaction_enthalpy_kcal_per_mol": 9.3}
{"reaction": "O=C1CCC(S)CC1O + CO (methanol) → COC1(O)CCC(S)CC1O", "reaction_enthalpy_kcal_per_mol": -12.0}
{"reaction": "O=C1CCC(S)CC1O + ClCl (chlorine) → O=C1CC(Cl)C(S)CC1O + Cl (hydrogen chloride)", "reaction_enthalpy_kcal_per_mol": -29.6}
{"reaction": "O=C1CCC(S)CC1O + CN (methylamine) → CN=C1CCC(S)CC1O + O (water)", "reaction_enthalpy_kcal_per_mol": -2.0}
{"reaction": "O=C1CCC(S)CC1O + ClCl (chlorine) → O=C1C(O)CC(S)CC1Cl + Cl (hydrogen chloride)", "reaction_enthalpy_kcal_per_mol": -27.3}
{"reaction": "O=C1CCC(S)CC1O + C#N (hydrogen cyanide) → N#CC1(O)CCC(S)CC1O", "reaction_enthalpy_kcal_per_mol": -13.1}
{"reaction": "CCN1CNCC(N)C1 + C (methane) → CC (ethane) + CN1CNCC(N)C1", "reaction_enthalpy_kcal_per_mol": 3.4}
{"reaction": "CCN1CNCC(N)C1 + ClCl (chlorine) → CC(Cl)N1CNCC(N)C1 + Cl (hydrogen chloride)", "reaction_enthalpy_kcal_per_mol": -35.7}
{"reaction": "CCN1CNCC(N)C1 + ClCl (chlorine) → CCN1CNCC(N)C1Cl + Cl (hydrogen chloride)", "reaction_enthalpy_kcal_per_mol": -36.5}
{"reaction": "CCC1(C)CCN1 + ClCl (chlorine) → CCC1(C)NCC1Cl + Cl (hydrogen chloride)", "reaction_enthalpy_kcal_per_mol": -31.2}
{"reaction": "CCC1(C)CCN1 + C (methane) → CC (ethane) + CC1(C)CCN1", "reaction_enthalpy_kcal_per_mol": 2.4}
{"reaction": "CCC1(C)CCN1 + ClCl (chlorine) → CC(Cl)C1(C)CCN1 + Cl (hydrogen chloride)", "reaction_enthalpy_kcal_per_mol": -32.7}
{"reaction": "COCCNC(C)=O + O (water) → CC(=O)O (acetic acid) + COCCN", "reaction_enthalpy_kcal_per_mol": 6.1}
{"reaction": "COCCNC(C)=O + ClCl (chlorine) → COC(Cl)CNC(C)=O + Cl (hydrogen chloride)", "reaction_enthalpy_kcal_per_mol": -34.5}
{"reaction": "COCCNC(C)=O + C (methane) → CCOC + CNC(C)=O (N-methylacetamide)", "reaction_enthalpy_kcal_per_mol": 5.4}
{"reaction": "COCCNC(C)=O + ClCl (chlorine) → CC(=O)NCCOCCl + Cl (hydrogen chloride)", "reaction_enthalpy_kcal_per_mol": -32.2}
{"reaction": "Fc1cc(Br)ccn1 + ClCl (chlorine) → Fc1cc(Br)cc(Cl)n1 + Cl (hydrogen chloride)", "reaction_enthalpy_kcal_per_mol": -29.1}
{"reaction": "Fc1cc(Br)ccn1 + ClCl (chlorine) → Fc1nccc(Br)c1Cl + Cl (hydrogen chloride)", "reaction_enthalpy_kcal_per_mol": -24.4}
{"reaction": "Fc1cc(Br)ccn1 + O[N+](=O)[O-] (nitric acid) → O=[N+]([O-])c1cnc(F)cc1Br + O (water)", "reaction_enthalpy_kcal_per_mol": -20.8}
{"reaction": "Fc1cc(Br)ccn1 + O[N+](=O)[O-] (nitric acid) → O=[N+]([O-])c1cc(Br)cc(F)n1 + O (water)", "reaction_enthalpy_kcal_per_mol": -25.7}
{"reaction": "Fc1cc(Br)ccn1 + Cl (hydrogen chloride) → Fc1cc(Cl)ccn1 + Br (hydrogen bromide)", "reaction_enthalpy_kcal_per_mol": 0.9}